Calculated positions (pm) and forces (nN, ±0.014), distorted molecules. Atoms in the order of the SMILES, hydrogens last

N#CCCOO:

Energy above the relaxed shape: 148 zJ

11
positions, forces
N 106.1 138.4 -266.9 -0.203 -0.541 1.238
C 81.5 110.3 -156.7 0.905 1.560 -4.421
C 45.0 82.6 -25.6 1.095 -8.278 6.301
C -71.6 -27.7 -11.3 -0.722 1.251 1.278
O -101.0 -52.6 139.1 1.016 0.891 -4.967
O 19.0 -118.4 188.1 -1.511 -2.879 1.040
H 133.8 27.8 37.7 -2.750 2.119 -2.941
H 22.4 162.0 37.2 -0.978 2.952 0.944
H -169.1 6.5 -59.9 1.926 -0.534 1.718
H -40.6 -121.5 -60.4 -0.173 0.557 0.860
H -21.4 -206.4 218.2 1.396 2.900 -1.048

CC/C=C/[C@@H](C=O)[C@H]1CO1:

Energy above the relaxed shape: 53 zJ

22
positions, forces
C 141.8 -304.7 129.4 0.008 -0.019 -0.005
C 197.0 -173.6 73.8 -0.038 -0.026 -0.054
C 98.1 -62.1 85.7 -0.004 0.005 0.055
C 47.2 5.9 -17.0 0.088 0.008 0.105
C -53.8 116.0 -3.2 0.367 -0.344 -0.173
C 5.4 248.5 -47.8 0.071 0.008 0.053
O -27.1 354.6 -0.4 0.023 -0.032 -0.001
C -176.7 85.9 -86.7 2.053 -1.381 1.342
C -255.7 192.4 -134.6 -8.848 -2.033 -2.148
O -170.4 127.1 -223.6 1.680 -0.098 -0.862
H 215.9 -384.2 123.4 0.000 0.009 -0.004
H 53.5 -336.0 73.9 0.008 0.010 -0.002
H 113.2 -293.4 234.0 -0.004 0.001 0.017
H 225.1 -186.1 -30.8 0.002 0.002 0.015
H 287.8 -147.1 128.4 0.020 0.009 0.019
H 64.9 -37.4 186.4 0.008 0.000 -0.034
H 79.2 -17.8 -118.0 -0.001 0.002 -0.030
H -84.3 127.0 101.0 -0.052 0.006 0.003
H 80.8 242.9 -127.9 0.009 0.001 -0.007
H -217.2 -13.8 -72.6 -0.253 0.224 0.075
H -245.4 293.5 -113.1 1.204 2.494 0.630
H -369.0 164.7 -157.9 3.661 1.156 1.005

C#CCCc1cccc(F)c1:

Energy above the relaxed shape: 282 zJ

20
positions, forces
C 313.4 322.4 -64.7 -13.074 -8.549 1.408
C 205.0 251.2 -53.7 9.308 5.159 -0.525
C 84.2 162.9 -34.9 3.174 3.473 -5.694
C 118.1 24.5 3.6 2.579 0.725 2.742
C -4.2 -50.4 24.0 -1.781 -5.551 -8.011
C -76.6 -56.2 136.1 1.315 1.227 1.032
C -192.6 -130.3 137.9 -3.544 0.372 7.228
C -246.3 -205.9 40.7 6.285 4.128 -3.899
C -176.2 -194.6 -82.2 1.876 -0.118 2.888
F -216.4 -267.1 -180.6 -2.041 -2.339 -3.700
C -56.1 -131.5 -96.5 2.022 4.041 4.347
H 400.3 372.8 -75.3 3.301 2.124 -0.447
H 38.0 169.1 -137.7 -0.184 -0.586 1.861
H 27.4 217.3 32.4 -2.636 0.843 2.261
H 191.0 -14.5 -65.2 -0.261 -0.866 -0.901
H 174.9 29.8 98.0 -0.376 -0.011 -0.153
H -34.4 -1.5 220.3 -1.043 -0.379 0.333
H -249.6 -126.5 236.1 1.174 -0.306 -1.946
H -332.4 -254.8 45.7 -5.368 -3.213 0.607
H 2.9 -132.0 -188.7 -0.727 -0.171 0.567

COP(=O)(Cc1ccc(C#N)cc1)OC:

Energy above the relaxed shape: 295 zJ

27
positions, forces
C 201.0 -329.6 -201.7 -0.021 -0.023 -0.034
O 81.8 -285.2 -135.1 -0.027 0.029 0.013
P 64.3 -130.8 -109.4 0.037 0.009 -0.009
O 85.6 -41.7 -223.5 0.000 -0.004 0.008
C -101.5 -126.2 -39.8 0.017 -0.017 0.007
C -126.9 7.3 24.4 -0.004 -0.021 -0.002
C -143.8 121.4 -54.1 -0.010 0.079 -0.027
C -162.2 245.6 4.8 0.010 -0.072 -0.322
C -163.7 256.7 144.0 -0.076 0.527 0.313
C -182.4 384.9 205.4 -2.445 17.085 8.132
N -200.2 509.3 264.7 2.496 -17.459 -8.312
C -146.8 143.3 223.5 0.043 -0.225 0.109
C -128.2 19.6 163.3 -0.025 0.010 0.065
O 163.0 -104.5 11.9 -0.027 -0.028 -0.011
C 220.9 25.7 30.0 0.037 0.016 -0.002
H 286.7 -317.0 -136.0 0.030 -0.001 0.009
H 186.4 -434.7 -223.7 0.008 0.010 0.001
H 215.6 -273.5 -293.7 -0.007 -0.005 0.017
H -111.1 -207.2 32.3 0.003 0.011 -0.001
H -170.7 -144.6 -122.0 -0.011 -0.002 -0.003
H -140.0 112.8 -161.9 0.001 0.011 0.018
H -175.0 333.9 -56.1 -0.002 0.011 0.011
H -148.2 152.5 331.1 -0.001 0.016 0.015
H -114.5 -68.3 224.8 -0.002 0.032 -0.001
H 150.6 90.5 82.0 -0.009 0.005 0.008
H 309.8 11.6 90.7 -0.008 0.004 -0.012
H 246.9 68.9 -66.3 -0.007 -0.002 0.010

C#C[C@@H]1CN([N+](=O)[O-])CCO1:

Energy above the relaxed shape: 939 zJ

19
positions, forces
C -208.4 309.3 43.0 11.584 -11.677 -3.127
C -117.0 218.8 14.2 -11.522 10.393 3.138
C -23.7 113.7 0.1 10.138 8.644 3.872
C -74.1 -1.1 -60.2 17.530 5.078 -19.743
N 36.4 -104.3 -71.0 -4.383 5.520 2.469
N 1.9 -203.4 -154.4 15.363 -10.698 11.748
O 72.8 -312.0 -136.0 -2.265 2.563 1.050
O -57.0 -190.5 -245.4 -12.161 4.416 -14.807
C 79.5 -135.7 60.0 13.226 -0.206 -1.538
C 132.5 -7.8 137.9 -0.320 0.247 -2.234
O 34.0 96.1 130.4 -2.150 -1.875 3.421
H -281.1 379.0 34.2 -2.762 2.913 0.044
H 77.8 180.5 -41.7 -4.126 -3.777 -0.964
H -145.4 -32.1 -20.5 -18.381 -8.199 9.815
H -95.6 39.8 -177.5 0.226 -2.486 5.075
H 174.0 -216.9 42.6 -3.471 3.953 0.873
H 30.3 -185.8 128.1 -6.609 -4.259 4.159
H 169.6 -24.1 246.3 -1.811 0.154 -3.057
H 210.0 38.7 79.3 1.893 -0.702 -0.192

C/C(C=O)=C\B(O)O:

Energy above the relaxed shape: 302 zJ

15
positions, forces
C -118.3 120.3 -71.6 -0.028 0.891 -2.161
C 5.8 41.5 -95.0 4.615 -3.409 5.993
C 80.8 74.3 -216.6 0.803 -1.983 -1.013
O 38.6 151.1 -302.3 1.772 -1.330 1.207
C 77.6 -46.4 -1.2 -3.559 1.772 -2.858
B 23.5 -102.4 144.5 -0.604 4.841 -6.727
O -90.1 -56.7 191.1 -6.671 0.229 8.565
O 99.6 -185.2 202.4 5.042 -6.043 5.951
H -184.1 87.7 -158.1 0.848 2.079 1.135
H -174.4 96.9 15.8 0.118 -0.462 1.308
H -87.3 231.6 -68.8 -1.524 -2.738 -0.829
H 178.4 4.8 -219.5 -2.255 2.736 -0.999
H 173.5 -94.8 -36.4 -1.733 1.288 0.297
H -122.7 -86.2 296.1 2.713 1.814 -7.717
H 76.3 -209.2 295.2 0.465 0.317 -2.147

C[S@@](=O)C[C@H](N=O)C(=O)O:

Energy above the relaxed shape: 192 zJ

17
positions, forces
C 127.1 183.4 16.1 4.337 -3.096 4.630
S 104.8 38.0 137.5 -1.871 2.166 -1.926
O -30.4 67.4 202.3 1.508 -0.959 0.015
C 73.8 -93.2 5.4 -0.254 2.860 2.431
C -71.7 -111.1 -9.2 -2.929 -2.959 2.227
N -104.2 -233.8 -91.7 4.778 -3.112 -1.792
O -0.9 -292.8 -136.4 -5.068 3.028 2.290
C -146.0 -4.2 -80.6 -1.356 7.018 4.679
O -168.2 4.0 -194.3 -0.258 -2.094 -6.051
O -185.0 110.5 -7.6 2.761 -4.753 4.825
H 43.5 186.2 -42.1 -3.334 0.619 -2.561
H 221.5 160.4 -30.9 0.077 -0.130 -1.067
H 147.4 266.0 81.3 -0.739 0.933 0.307
H 116.0 -180.0 46.8 1.049 -1.924 0.419
H 121.7 -64.0 -84.5 0.856 0.346 -1.238
H -125.2 -129.6 93.7 1.687 0.404 -2.926
H -149.6 90.3 93.7 -1.244 1.651 -4.259

C#CC[C@@H](O)c1ccco1:

Energy above the relaxed shape: 52 zJ

18
positions, forces
C -252.9 -144.4 41.4 0.019 0.002 0.013
C -199.2 -44.1 81.3 -0.025 0.007 -0.006
C -125.7 71.9 130.9 0.013 0.001 -0.019
C 25.6 45.6 127.3 0.051 -0.047 0.103
O 60.1 -68.3 202.7 0.012 0.092 0.016
C 75.9 32.1 -12.8 0.360 -0.362 -0.562
C 151.9 -61.3 -74.7 0.818 -0.370 -2.034
C 168.8 -22.4 -217.4 -6.411 6.348 8.681
C 95.5 97.5 -220.5 1.812 -2.491 -0.957
O 40.3 130.3 -100.3 0.433 -0.383 -0.716
H -302.5 -231.1 5.3 -0.013 -0.003 -0.006
H -154.6 92.5 233.9 0.010 -0.003 -0.006
H -148.8 159.7 70.6 -0.002 -0.003 -0.005
H 75.3 129.7 176.1 -0.005 -0.018 -0.026
H 6.2 -141.1 170.2 -0.029 -0.056 -0.028
H 194.2 -148.7 -28.6 -0.067 0.029 0.158
H 217.7 -67.5 -290.5 3.136 -2.884 -4.690
H 76.4 165.8 -301.1 -0.107 0.143 0.081